# Computed effects of one substituent (gas phase, 298.15 K, ±0.5 kcal/mol)

## Bond dissociation enthalpy

substituent	molecule	product	bond dissociation enthalpy (kcal/mol)
vinyl	C=CCC(=O)OCF	[CH2]C=C + O=[C]OCF	78.7
ethynyl	C#CCC(=O)OCF	C#C[CH2] + O=[C]OCF	79.8
phenyl	O=C(Cc1ccccc1)OCF	O=[C]OCF + [CH2]c1ccccc1	80.8
cyano	N#CCC(=O)OCF	[CH2]C#N + O=[C]OCF	82.1
azido	[N-]=[N+]=NCC(=O)OCF	[CH2]N=[N+]=[N-] + O=[C]OCF	82.5
dimethylamino	CN(C)CC(=O)OCF	[CH2]N(C)C + O=[C]OCF	84.0
formyl	O=CCC(=O)OCF	[CH2]C=O + O=[C]OCF	84.3
methylthio	CSCC(=O)OCF	[CH2]SC + O=[C]OCF	84.9
mercapto	O=C(CS)OCF	O=[C]OCF + [CH2]S	85.2
acetyl	CC(=O)CC(=O)OCF	[CH2]C(C)=O + O=[C]OCF	86.1
nitroamino	O=C(CN[N+](=O)[O-])OCF	O=[C]OCF + [CH2]N[N+](=O)[O-]	86.5
carboxy	O=C(O)CC(=O)OCF	[CH2]C(=O)O + O=[C]OCF	86.9
amino	NCC(=O)OCF	[CH2]N + O=[C]OCF	87.0
acetamido	CC(=O)NCC(=O)OCF	[CH2]NC(C)=O + O=[C]OCF	87.1
nitro	O=C(C[N+](=O)[O-])OCF	O=[C]OCF + [CH2][N+](=O)[O-]	87.3
methoxycarbonyl	COC(=O)CC(=O)OCF	[CH2]C(=O)OC + O=[C]OCF	87.4
chloro	O=C(CCl)OCF	O=[C]OCF + [CH2]Cl	87.4
methoxy	COCC(=O)OCF	[CH2]OC + O=[C]OCF	87.9
bromo	O=C(CBr)OCF	O=[C]OCF + [CH2]Br	88.9
carbamoyl	NC(=O)CC(=O)OCF	[CH2]C(N)=O + O=[C]OCF	90.4
hydroxy	O=C(CO)OCF	O=[C]OCF + [CH2]O	90.6
fluoro	O=C(CF)OCF	O=[C]OCF + [CH2]F	90.6
cyclopropyl	O=C(CC1CC1)OCF	O=[C]OCF + [CH2]C1CC1	91.0
acetoxy	CC(=O)OCC(=O)OCF	[CH2]OC(C)=O + O=[C]OCF	91.0
trifluoromethyl	O=C(CC(F)(F)F)OCF	O=[C]OCF + [CH2]C(F)(F)F	91.7
methylsulfonyl	CS(=O)(=O)CC(=O)OCF	[CH2]S(C)(=O)=O + O=[C]OCF	93.3
methyl	CCC(=O)OCF	[CH2]C + O=[C]OCF	94.0
tert-butyl	CC(C)(C)CC(=O)OCF	[CH2]C(C)(C)C + O=[C]OCF	94.2
ethyl	CCCC(=O)OCF	[CH2]CC + O=[C]OCF	94.2
isopropyl	CC(C)CC(=O)OCF	[CH2]C(C)C + O=[C]OCF	94.5
H	CC(=O)OCF	[CH3] + O=[C]OCF	94.8
benzyl	O=C(CCc1ccccc1)OCF	O=[C]OCF + [CH2]Cc1ccccc1	94.8
sulfooxy	O=C(COS(=O)(=O)O)OCF	O=[C]OCF + [CH2]OS(=O)(=O)O	95.1
aminomethyl	NCCC(=O)OCF	[CH2]CN + O=[C]OCF	95.7
hydroxymethyl	O=C(CCO)OCF	O=[C]OCF + [CH2]CO	96.0

substituent	molecule	product	bond dissociation enthalpy (kcal/mol)
methyl	Cc1cccc(C(=O)OCCl)c1	Cc1cccc(C([O])=O)c1 + [CH2]Cl	84.6
aminomethyl	NCc1cccc(C(=O)OCCl)c1	NCc1cccc(C([O])=O)c1 + [CH2]Cl	84.6
H	O=C(OCCl)c1ccccc1	[O]C(=O)c1ccccc1 + [CH2]Cl	84.7
cyclopropyl	O=C(OCCl)c1cccc(C2CC2)c1	[O]C(=O)c1cccc(C2CC2)c1 + [CH2]Cl	84.8
methylthio	CSc1cccc(C(=O)OCCl)c1	CSc1cccc(C([O])=O)c1 + [CH2]Cl	84.8
mercapto	O=C(OCCl)c1cccc(S)c1	[O]C(=O)c1cccc(S)c1 + [CH2]Cl	85.0
chloro	O=C(OCCl)c1cccc(Cl)c1	[O]C(=O)c1cccc(Cl)c1 + [CH2]Cl	85.2
carboxy	O=C(O)c1cccc(C(=O)OCCl)c1	[O]C(=O)c1cccc(C(=O)O)c1 + [CH2]Cl	85.2
trifluoromethyl	O=C(OCCl)c1cccc(C(F)(F)F)c1	[O]C(=O)c1cccc(C(F)(F)F)c1 + [CH2]Cl	85.5
dimethylamino	CN(C)c1cccc(C(=O)OCCl)c1	CN(C)c1cccc(C([O])=O)c1 + [CH2]Cl	85.8
ethyl	CCc1cccc(C(=O)OCCl)c1	CCc1cccc(C([O])=O)c1 + [CH2]Cl	85.9
tert-butyl	CC(C)(C)c1cccc(C(=O)OCCl)c1	CC(C)(C)c1cccc(C([O])=O)c1 + [CH2]Cl	85.9
isopropyl	CC(C)c1cccc(C(=O)OCCl)c1	CC(C)c1cccc(C([O])=O)c1 + [CH2]Cl	85.9
amino	Nc1cccc(C(=O)OCCl)c1	Nc1cccc(C([O])=O)c1 + [CH2]Cl	85.9
acetamido	CC(=O)Nc1cccc(C(=O)OCCl)c1	CC(=O)Nc1cccc(C([O])=O)c1 + [CH2]Cl	86.0
benzyl	O=C(OCCl)c1cccc(Cc2ccccc2)c1	[O]C(=O)c1cccc(Cc2ccccc2)c1 + [CH2]Cl	86.0
vinyl	C=Cc1cccc(C(=O)OCCl)c1	C=Cc1cccc(C([O])=O)c1 + [CH2]Cl	86.0
phenyl	O=C(OCCl)c1cccc(-c2ccccc2)c1	[O]C(=O)c1cccc(-c2ccccc2)c1 + [CH2]Cl	86.1
methoxy	COc1cccc(C(=O)OCCl)c1	COc1cccc(C([O])=O)c1 + [CH2]Cl	86.1
hydroxymethyl	O=C(OCCl)c1cccc(CO)c1	[O]C(=O)c1cccc(CO)c1 + [CH2]Cl	86.2
methoxycarbonyl	COC(=O)c1cccc(C(=O)OCCl)c1	COC(=O)c1cccc(C([O])=O)c1 + [CH2]Cl	86.2
ethynyl	C#Cc1cccc(C(=O)OCCl)c1	C#Cc1cccc(C([O])=O)c1 + [CH2]Cl	86.3
acetoxy	CC(=O)Oc1cccc(C(=O)OCCl)c1	CC(=O)Oc1cccc(C([O])=O)c1 + [CH2]Cl	86.3
hydroxy	O=C(OCCl)c1cccc(O)c1	[O]C(=O)c1cccc(O)c1 + [CH2]Cl	86.3
fluoro	O=C(OCCl)c1cccc(F)c1	[O]C(=O)c1cccc(F)c1 + [CH2]Cl	86.5
acetyl	CC(=O)c1cccc(C(=O)OCCl)c1	CC(=O)c1cccc(C([O])=O)c1 + [CH2]Cl	86.5
carbamoyl	NC(=O)c1cccc(C(=O)OCCl)c1	NC(=O)c1cccc(C([O])=O)c1 + [CH2]Cl	86.5
bromo	O=C(OCCl)c1cccc(Br)c1	[O]C(=O)c1cccc(Br)c1 + [CH2]Cl	86.6
formyl	O=Cc1cccc(C(=O)OCCl)c1	[O]C(=O)c1cccc(C=O)c1 + [CH2]Cl	86.6
cyano	N#Cc1cccc(C(=O)OCCl)c1	N#Cc1cccc(C([O])=O)c1 + [CH2]Cl	86.9
methylsulfonyl	CS(=O)(=O)c1cccc(C(=O)OCCl)c1	CS(=O)(=O)c1cccc(C([O])=O)c1 + [CH2]Cl	87.2
nitro	O=C(OCCl)c1cccc([N+](=O)[O-])c1	[O]C(=O)c1cccc([N+](=O)[O-])c1 + [CH2]Cl	87.2

## Proton affinity

substituent	molecule	product	proton affinity (kcal/mol)
mercapto	COC(=O)CC(=O)S	COC(=O)CC(=[OH+])S	205.3
methyl	COC(=O)CC(C)=O	COC(=O)CC(C)=[OH+]	209.3
allyl	C=CCC(=O)CC(=O)OC	C=CCC(=[OH+])CC(=O)OC	209.4
4-(trifluoromethyl)phenyl	COC(=O)CC(=O)c1ccc(C(F)(F)F)cc1	COC(=O)CC(=[OH+])c1ccc(C(F)(F)F)cc1	210.2
2-hydroxyethyl	COC(=O)CC(=O)CCO	COC(=O)CC(=[OH+])CCO	211.5
phenyl	COC(=O)CC(=O)c1ccccc1	COC(=O)CC(=[OH+])c1ccccc1	216.1